Calculated electron affinities of radicals (gas phase, 298.15 K, machine-learned potential, ±2 kJ/mol)

| radical | anion | electron affinity (kJ/mol) |
| --- | --- | --- |
| CC(C=O)CC[NH] | CC(C=O)CC[NH-] | 117.3 |
| N#CC1CCCC1C[NH] | N#CC1CCCC1C[NH-] | 127.4 |
| N#C[C]1CCCC1CN | N#C[C-]1CCCC1CN | 134.4 |
| C[C](C=O)CCN | C[C-](C=O)CCN | 163.0 |
| CC(C)C([O])C=CC=O | CC(C)C([O-])C=CC=O | 258.1 |